Relaxed molecules: calculated positions (Å); atoms in no particular order

atom  x (Å)   y (Å)   z (Å)
H1    -1.570  -2.060  -3.019
C2    -0.296  3.007   1.770
H3    0.278   -2.798  -1.651
C4    -0.199  -1.844  -1.480
H5    1.940   -0.961  1.331
C6    -0.144  0.057   -0.115
O7    0.391   -1.205  -0.441
H8    -0.665  3.961   2.053
C9    1.614   0.011   1.666
H10   -0.066  0.732   -0.973
H11   2.116   0.472   2.503
C12   -1.221  -1.420  -2.224
H13   -1.716  -0.475  -2.077
C14   0.140   1.923   1.467
H15   -1.205  -0.036  0.137
C16   0.603   0.634   1.053

Bonds of each atom but hydrogen, with their lengths:
C2: H8 1.061, C14 1.207
C4: H3 1.080, O7 1.355, C12 1.333
C6: O7 1.409, H10 1.094, H15 1.094, C16 1.502
O7: C4 1.355, C6 1.409
C9: H5 1.079, H11 1.079, C16 1.336
C12: H1 1.079, C4 1.333, H13 1.077
C14: C2 1.207, C16 1.431
C16: C6 1.502, C9 1.336, C14 1.431

Double bonds: C4=C12, C9=C16
Triple bond: C2#C14

SMILES: C#CC(=C)COC=C

Atoms in the order of the SMILES: C2, C14, C16, C9, C6, O7, C4, C12

---

atom  x (Å)   y (Å)   z (Å)
H1    0.164   -2.591  1.161
C2    2.374   1.058   -1.273
H3    -3.430  0.670   0.303
C4    -3.137  -4.105  -0.338
C5    -2.843  -1.384  0.198
H6    0.240   1.092   -1.114
H7    2.728   -0.815  -2.260
C8    2.389   0.193   -2.501
H9    4.512   1.230   -1.157
C10   -0.607  -1.860  0.962
H11   1.396   0.116   -2.938
H12   2.332   3.288   1.901
C13   1.138   2.210   0.482
C14   1.172   1.422   -0.675
C15   -2.630  -0.035  0.484
C16   -1.238  1.857   1.275
H17   -3.798  -1.697  -0.195
H18   -2.108  2.353   1.692
H19   -0.176  3.629   1.465
C20   2.343   2.663   1.019
H21   -3.010  -5.173  -0.479
H22   -3.357  -3.636  -1.300
C23   3.568   1.503   -0.701
C24   -1.823  -2.299  0.433
C25   3.553   2.303   0.433
C26   -0.409  -0.519  1.232
C27   -1.414  0.426   0.982
H28   -3.964  -3.923  0.350
H29   3.065   0.595   -3.256
H30   4.483   2.650   0.861
C31   -0.135  2.606   1.109
H32   0.534   -0.196  1.648
O33   -1.915  -3.634  0.194

Bonds of each atom but hydrogen, with their lengths:
C2: C8 1.502, C14 1.391, C23 1.397
C4: H21 1.085, H22 1.093, H28 1.091, O33 1.414
C5: C15 1.395, H17 1.079, C24 1.390
C8: C2 1.502, H7 1.090, H11 1.088, H29 1.090
C10: H1 1.081, C24 1.397, C26 1.382
C13: C14 1.400, C20 1.395, C31 1.473
C14: C2 1.391, H6 1.082, C13 1.400
C15: H3 1.082, C5 1.395, C27 1.393
C16: H18 1.085, C27 1.471, C31 1.344
C20: H12 1.081, C13 1.395, C25 1.392
C23: C2 1.397, H9 1.083, C25 1.388
C24: C5 1.390, C10 1.397, O33 1.359
C25: C20 1.392, C23 1.388, H30 1.081
C26: C10 1.382, C27 1.402, H32 1.080
C27: C15 1.393, C16 1.471, C26 1.402
C31: C13 1.473, C16 1.344, H19 1.084
O33: C4 1.414, C24 1.359

Double bond: C16=C31
Aromatic bonds: C2:C14, C2:C23, C5:C15, C5:C24, C10:C24, C10:C26, C13:C14, C13:C20, C15:C27, C20:C25, C23:C25, C26:C27

SMILES: COc1ccc(/C=C\c2cccc(C)c2)cc1

Atoms in the order of the SMILES: C4, O33, C24, C5, C15, C27, C16, C31, C13, C20, C25, C23, C2, C8, C14, C26, C10

---

atom  x (Å)   y (Å)   z (Å)
S1    -1.143  -1.239  1.506
F2    0.932   1.276   -2.524
O3    -1.992  -1.487  0.299
C4    -0.345  0.989   -0.069
H5    0.934   2.520   0.228
H6    1.069   -1.897  2.061
H7    0.084   -3.216  1.380
O8    0.804   0.184   -0.575
C9    -0.523  0.461   1.355
F10   0.159   -0.727  -2.504
F11   2.234   -0.383  -2.086
H12   0.781   -1.977  0.291
H13   -1.809  -0.056  -0.683
H14   -1.279  1.086   1.824
C15   0.368   -2.172  1.274
N16   -0.033  2.373   -0.023
C17   1.007   0.099   -1.897
H18   0.405   0.538   1.921
O19   -1.443  0.837   -0.856
H20   -0.210  2.787   -0.928

Bonds of each atom but hydrogen, with their lengths:
S1: O3 1.496, C9 1.816, C15 1.791
F2: C17 1.336
O3: S1 1.496
C4: O8 1.491, C9 1.529, N16 1.419, O19 1.359
O8: C4 1.491, C17 1.340
C9: S1 1.816, C4 1.529, H14 1.087, H18 1.090
F10: C17 1.330
F11: C17 1.332
C15: S1 1.791, H6 1.089, H7 1.087, H12 1.084
N16: C4 1.419, H5 1.010, H20 1.011
C17: F2 1.336, O8 1.340, F10 1.330, F11 1.332
O19: C4 1.359, H13 0.980

Double bond: S1=O3

SMILES: C[S@](=O)C[C@](N)(O)OC(F)(F)F

Atoms in the order of the SMILES: C15, S1, O3, C9, C4, N16, O19, O8, C17, F10, F2, F11

---

atom  x (Å)   y (Å)   z (Å)
O1    2.582   2.677   1.445
N2    2.179   2.403   0.327
O3    1.051   -0.018  0.683
H4    -2.551  -1.395  0.490
H5    -1.600  -1.845  -1.746
H6    0.468   2.650   -0.851
C7    -1.503  -1.178  0.295
C8    -0.985  -2.015  -0.864
H9    0.040   -1.725  -1.101
C10   0.708   2.298   0.147
H11   -0.367  -3.624  0.031
C12   0.295   0.841   0.317
O13   -1.081  -3.394  -0.567
S14   -1.411  0.589   -0.060
H15   -0.925  -1.361  1.199
O16   2.867   2.184   -0.654
H17   0.234   2.911   0.909

Bonds of each atom but hydrogen, with their lengths:
O1: N2 1.220
N2: O1 1.220, C10 1.486, O16 1.218
O3: C12 1.201
C7: H4 1.088, C8 1.521, S14 1.805, H15 1.088
C8: H5 1.089, C7 1.521, H9 1.091, O13 1.414
C10: N2 1.486, H6 1.085, C12 1.524, H17 1.087
C12: O3 1.201, C10 1.524, S14 1.765
O13: C8 1.414, H11 0.959
S14: C7 1.805, C12 1.765
O16: N2 1.218

Double bonds: N2=O16, O3=C12

SMILES: O=C(C[N+](=O)[O-])SCCO

Atoms in the order of the SMILES: O3, C12, C10, N2, O16, O1, S14, C7, C8, O13